Bond dissociation enthalpy by substituent (computed, gas phase, 298.15 K, from a machine-learned potential, ±2 kJ/mol)

substituent	molecule	product	bond dissociation enthalpy (kJ/mol)
mercapto	CC(=O)NCC(O)CS	[CH2]NC(C)=O + O[CH]CS	340
dimethylamino	CC(=O)NCC(O)CN(C)C	[CH2]NC(C)=O + CN(C)C[CH]O	341
vinyl	C=CCC(O)CNC(C)=O	C=CC[CH]O + [CH2]NC(C)=O	345
methoxycarbonyl	COC(=O)CC(O)CNC(C)=O	COC(=O)C[CH]O + [CH2]NC(C)=O	345
fluoro	CC(=O)NCC(O)CF	[CH2]NC(C)=O + O[CH]CF	348